Computed bond lengths and angles (isolated molecules, atoms numbered as in the SMILES, hydrogens last)

**N[C@@]12C[C@@H]1[C@@](F)(B(O)O)[C@@H](F)O2**

| bond | length (Å) |
| --- | --- |
| N1-C2 | 1.402 |
| C2-C3 | 1.480 |
| C3-C4 | 1.526 |
| C4-C5 | 1.515 |
| C5-F6 | 1.415 |
| C5-B7 | 1.605 |
| B7-O8 | 1.351 |
| B7-O9 | 1.351 |
| C5-C10 | 1.533 |
| C10-F11 | 1.403 |
| C10-O12 | 1.371 |
| C4-C2 | 1.498 |
| O12-C2 | 1.439 |
| N1-H13 | 1.010 |
| N1-H14 | 1.010 |
| C3-H15 | 1.078 |
| C3-H16 | 1.079 |
| C4-H17 | 1.079 |
| O8-H18 | 0.959 |
| O9-H19 | 0.959 |
| C10-H20 | 1.085 |

| angle | value (degrees) |
| --- | --- |
| N1-C2-C3 | 121.8 |
| N1-C2-C4 | 123.5 |
| N1-C2-O12 | 117.9 |
| C3-C2-C4 | 61.6 |
| C3-C2-O12 | 113.0 |
| C4-C2-O12 | 106.4 |
| C2-C3-C4 | 59.7 |
| C3-C4-C5 | 116.7 |
| C3-C4-C2 | 58.6 |
| C5-C4-C2 | 106.9 |
| C4-C5-F6 | 110.5 |
| C4-C5-B7 | 113.5 |
| C4-C5-C10 | 100.9 |
| F6-C5-B7 | 107.3 |

**CC(=O)CC1=CCC[C@@H]1C1CCC1**

| bond | length (Å) |
| --- | --- |
| C1-C2 | 1.507 |
| C2=O3 | 1.211 |
| C2-C4 | 1.522 |
| C4-C5 | 1.497 |
| C5=C6 | 1.337 |
| C6-C7 | 1.503 |
| C7-C8 | 1.537 |
| C8-C9 | 1.541 |
| C9-C10 | 1.516 |
| C10-C11 | 1.547 |
| C11-C12 | 1.543 |
| C12-C13 | 1.543 |
| C9-C5 | 1.516 |
| C13-C10 | 1.549 |
| C1-H14 | 1.090 |
| C1-H15 | 1.090 |
| C1-H16 | 1.085 |
| C4-H17 | 1.089 |
| C4-H18 | 1.094 |
| C6-H19 | 1.083 |
| C7-H20 | 1.094 |
| C7-H21 | 1.090 |
| C8-H22 | 1.092 |
| C8-H23 | 1.089 |
| C9-H24 | 1.101 |
| C10-H25 | 1.094 |
| C11-H26 | 1.088 |
| C11-H27 | 1.092 |
| C12-H28 | 1.089 |
| C12-H29 | 1.087 |
| C13-H30 | 1.091 |
| C13-H31 | 1.087 |

| angle | value (degrees) |
| --- | --- |
| C1-C2-O3 | 121.9 |
| C1-C2-C4 | 116.8 |
| O3-C2-C4 | 121.3 |
| C2-C4-C5 | 113.4 |
| C4-C5-C6 | 126.0 |
| C4-C5-C9 | 122.6 |
| C6-C5-C9 | 111.3 |
| C5-C6-C7 | 112.3 |
| C6-C7-C8 | 102.4 |
| C7-C8-C9 | 105.9 |
| C8-C9-C10 | 112.5 |
| C8-C9-C5 | 102.4 |
| C10-C9-C5 | 115.5 |
| C9-C10-C11 | 117.6 |